# Calculated geometry and vibrations of C#CC(=O)N1CO[C@@]2([C@@H](O)c3sccc3P(C)C)C[C@@H]12, C14H16NO3PS (isolated molecules, Å, at the energy minimum)

Harmonic vibrations (cm^-1): 26, 30, 49, 67, 81, 90, 94, 102, 146, 161, 179, 187, 204, 217, 226, 249, 266, 275, 295, 308, 333, 341, 414, 424, 441, 493, 508, 534, 548, 554, 622, 645, 653, 661, 691, 695, 698, 730, 733, 749, 757, 773, 815, 834, 854, 888, 891, 898, 916, 925, 945, 971, 987, 1016, 1036, 1054, 1072, 1074, 1097, 1109, 1133, 1165, 1184, 1221, 1236, 1265, 1290, 1316, 1320, 1335, 1349, 1384, 1391, 1408, 1427, 1451, 1463, 1465, 1467, 1476, 1481, 1482, 1534, 1542, 1723, 2167, 3026, 3028, 3036, 3058, 3118, 3123, 3125, 3135, 3148, 3158, 3191, 3209, 3249, 3252, 3457, 3637
Zero-point energy: 725 kJ/mol
Entropy at 298.15 K (vibrations below 60 cm^-1 counted as 60): 616.3 J/(mol K)
Rotational constants (GHz): 0.440, 0.226, 0.198

36
C#CC(=O)N1CO[C@@]2([C@@H](O)c3sccc3P(C)C)C[C@@H]12
N -1.47 1.69 0.04
C -0.03 -3.17 0.51
H 2.22 -2.88 2.32
C -2.02 2.84 0.54
C -0.86 -3.76 -0.39
H 0.18 -3.58 1.49
O -3.18 2.93 0.89
C 0.13 -1.68 -1.27
H -2.15 -0.29 0.16
H 0.23 -1.26 2.85
C -0.47 0.68 -1.78
H -3.35 0.90 -0.46
H 3.49 -1.65 2.40
S -0.96 -2.87 -1.84
C -0.21 1.62 -0.65
C 0.68 -0.40 2.35
C 2.79 -2.16 1.74
C 0.56 -1.96 0.01
C -0.34 4.89 0.78
H 0.19 -0.76 -3.18
H 3.36 -2.68 0.98
H 0.30 5.73 0.89
H -0.98 2.72 -2.44
H -0.11 0.27 2.01
C -0.16 2.11 -2.09
C 0.43 -0.49 -2.15
H 2.08 -0.06 -1.23
O -1.85 0.37 -1.77
H -1.42 -4.68 -0.27
P 1.72 -0.91 0.93
C -1.09 3.95 0.67
H 0.70 1.59 -0.06
H 0.83 2.33 -2.47
C -2.30 0.60 -0.44
H 1.30 0.14 3.07
O 1.78 -0.10 -2.15